Computed reaction enthalpies from bond strengths (isolated molecules, 298.15 K, bond dissociation enthalpies in kcal/mol, ±0.6 kcal/mol)

C=CC1CCC(=O)C(CO)C1 + ClCl (chlorine) → C=CC1CCC(=O)C(Cl)C1 + OCCl: ΔH -19.8 kcal/mol
  broken: C-C in C=CC1CCC(=O)C(CO)C1 80.5, Cl-Cl in ClCl (chlorine) 57.8
  formed: C-Cl in C=CC1CCC(=O)C(Cl)C1 74.9, C-Cl in OCCl 83.2